## Bond dissociation enthalpies, computed (isolated molecules, 298.15 K, some bonds left out, from a machine-learned potential, ±2 kJ/mol)

### CC(C)C=COP(=O)(O)O

| bond | radicals formed | bond dissociation enthalpy (kJ/mol) |
| --- | --- | --- |
| C-C | methyl radical, [CH3] + C[CH]C=COP(=O)(O)O | 313 |
| C-H | C[C](C)C=COP(=O)(O)O + hydrogen atom, [H] | 349 |
| O-P | CC(C)C=C[O] + O=[P](O)O | 363 |
| C-H | [CH2]C(C)C=COP(=O)(O)O + hydrogen atom, [H] | 428 |
| C-C | isopropyl radical, C[CH]C + [CH]=COP(=O)(O)O | 430 |
| C-O | [CH]=CC(C)C + [O]P(=O)(O)O | 438 |
| C-H | CC(C)[C]=COP(=O)(O)O + hydrogen atom, [H] | 467 |
| C-H | CC(C)C=[C]OP(=O)(O)O + hydrogen atom, [H] | 468 |
| O-H | CC(C)C=COP([O])(=O)O + hydrogen atom, [H] | 481 |
| O-P | CC(C)C=CO[P](=O)O + hydroxyl radical, [OH] | 515 |

### CC=COP(=O)(O)O

| bond | radicals formed | bond dissociation enthalpy (kJ/mol) |
| --- | --- | --- |
| O-P | CC=C[O] + O=[P](O)O | 358 |
| C-H | [CH2]C=COP(=O)(O)O + hydrogen atom, [H] | 365 |
| C-O | [CH]=CC + [O]P(=O)(O)O | 437 |
| C-C | methyl radical, [CH3] + [CH]=COP(=O)(O)O | 438 |
| C-H | C[C]=COP(=O)(O)O + hydrogen atom, [H] | 464 |
| C-H | CC=[C]OP(=O)(O)O + hydrogen atom, [H] | 469 |
| O-H | CC=COP([O])(=O)O + hydrogen atom, [H] | 483 |
| O-P | CC=CO[P](=O)O + hydroxyl radical, [OH] | 518 |

### CCC=COP(=O)(O)O

| bond | radicals formed | bond dissociation enthalpy (kJ/mol) |
| --- | --- | --- |
| C-C | methyl radical, [CH3] + [CH2]C=COP(=O)(O)O | 316 |
| C-H | C[CH]C=COP(=O)(O)O + hydrogen atom, [H] | 357 |
| O-P | CCC=C[O] + O=[P](O)O | 362 |
| C-H | [CH2]CC=COP(=O)(O)O + hydrogen atom, [H] | 426 |
| C-C | ethyl radical, [CH2]C + [CH]=COP(=O)(O)O | 434 |
| C-O | [CH]=CCC + [O]P(=O)(O)O | 440 |
| C-H | CC[C]=COP(=O)(O)O + hydrogen atom, [H] | 466 |
| C-H | CCC=[C]OP(=O)(O)O + hydrogen atom, [H] | 469 |
| O-H | CCC=COP([O])(=O)O + hydrogen atom, [H] | 481 |
| O-P | CCC=CO[P](=O)O + hydroxyl radical, [OH] | 515 |

### COCC=COP(=O)(O)O

| bond | radicals formed | bond dissociation enthalpy (kJ/mol) |
| --- | --- | --- |
| C-O | methoxy radical, C[O] + [CH2]C=COP(=O)(O)O | 312 |
| C-H | CO[CH]C=COP(=O)(O)O + hydrogen atom, [H] | 352 |
| C-O | methyl radical, [CH3] + [O]CC=COP(=O)(O)O | 361 |
| O-P | COCC=C[O] + O=[P](O)O | 383 |
| C-H | [CH2]OCC=COP(=O)(O)O + hydrogen atom, [H] | 421 |
| C-C | [CH2]OC + [CH]=COP(=O)(O)O | 436 |
| C-O | [CH]=CCOC + [O]P(=O)(O)O | 455 |
| C-H | COCC=[C]OP(=O)(O)O + hydrogen atom, [H] | 460 |
| C-H | COC[C]=COP(=O)(O)O + hydrogen atom, [H] | 464 |
| O-H | COCC=COP([O])(=O)O + hydrogen atom, [H] | 483 |
| O-P | COCC=CO[P](=O)O + hydroxyl radical, [OH] | 522 |

### CP(C)C=COP(=O)(O)O

| bond | radicals formed | bond dissociation enthalpy (kJ/mol) |
| --- | --- | --- |
| C-P | methyl radical, [CH3] + C[P]C=COP(=O)(O)O | 308 |
| O-P | CP(C)C=C[O] + O=[P](O)O | 359 |
| C-P | C[P]C + [CH]=COP(=O)(O)O | 380 |
| C-H | [CH2]P(C)C=COP(=O)(O)O + hydrogen atom, [H] | 415 |
| C-H | CP(C)[C]=COP(=O)(O)O + hydrogen atom, [H] | 432 |
| C-O | [CH]=CP(C)C + [O]P(=O)(O)O | 445 |
| C-H | CP(C)C=[C]OP(=O)(O)O + hydrogen atom, [H] | 453 |
| O-P | CP(C)C=CO[P](=O)O + hydroxyl radical, [OH] | 525 |

### CS(=O)C=COP(=O)(O)O

| bond | radicals formed | bond dissociation enthalpy (kJ/mol) |
| --- | --- | --- |
| C-S | methyl radical, [CH3] + O=[S]C=COP(=O)(O)O | 231 |
| C-S | C[S]=O + [CH]=COP(=O)(O)O | 301 |
| O-P | CS(=O)C=C[O] + O=[P](O)O | 390 |
| C-H | [CH2]S(=O)C=COP(=O)(O)O + hydrogen atom, [H] | 429 |
| C-H | CS(=O)C=[C]OP(=O)(O)O + hydrogen atom, [H] | 449 |
| C-O | [CH]=CS(C)=O + [O]P(=O)(O)O | 453 |
| C-H | CS(=O)[C]=COP(=O)(O)O + hydrogen atom, [H] | 461 |
| O-H | CS(=O)C=COP([O])(=O)O + hydrogen atom, [H] | 487 |
| O-P | CS(=O)C=CO[P](=O)O + hydroxyl radical, [OH] | 522 |